Bond lengths and angles, computed (gas phase, atoms numbered as in the SMILES, hydrogens last)

O=[N+]([O-])[C@@H]1CCC[C@@H](S)C1:

{"bond": "O1=N2", "length_angstrom": 1.221}
{"bond": "N2-O3", "length_angstrom": 1.222}
{"bond": "N2-C4", "length_angstrom": 1.502}
{"bond": "C4-C5", "length_angstrom": 1.521}
{"bond": "C5-C6", "length_angstrom": 1.526}
{"bond": "C6-C7", "length_angstrom": 1.525}
{"bond": "C7-C8", "length_angstrom": 1.528}
{"bond": "C8-S9", "length_angstrom": 1.829}
{"bond": "C8-C10", "length_angstrom": 1.527}
{"bond": "C10-C4", "length_angstrom": 1.520}

{"angle": "O1-N2-O3", "value_degrees": 125.0}
{"angle": "O1-N2-C4", "value_degrees": 117.6}
{"angle": "O3-N2-C4", "value_degrees": 117.4}
{"angle": "N2-C4-C5", "value_degrees": 109.0}
{"angle": "N2-C4-C10", "value_degrees": 108.9}
{"angle": "C5-C4-C10", "value_degrees": 111.8}
{"angle": "C4-C5-C6", "value_degrees": 109.8}
{"angle": "C5-C6-C7", "value_degrees": 111.1}
{"angle": "C6-C7-C8", "value_degrees": 112.2}
{"angle": "C7-C8-S9", "value_degrees": 108.2}
{"angle": "C7-C8-C10", "value_degrees": 110.7}
{"angle": "S9-C8-C10", "value_degrees": 112.8}
{"angle": "C8-C10-C4", "value_degrees": 111.0}

O=[N+]([O-])[C@@H]1CCC[C@H](S)C1:

{"bond": "O1=N2", "length_angstrom": 1.222}
{"bond": "N2-O3", "length_angstrom": 1.222}
{"bond": "N2-C4", "length_angstrom": 1.502}
{"bond": "C4-C5", "length_angstrom": 1.520}
{"bond": "C5-C6", "length_angstrom": 1.525}
{"bond": "C6-C7", "length_angstrom": 1.526}
{"bond": "C7-C8", "length_angstrom": 1.524}
{"bond": "C8-S9", "length_angstrom": 1.815}
{"bond": "C8-C10", "length_angstrom": 1.526}
{"bond": "C10-C4", "length_angstrom": 1.523}

{"angle": "O1-N2-O3", "value_degrees": 125.2}
{"angle": "O1-N2-C4", "value_degrees": 117.6}
{"angle": "O3-N2-C4", "value_degrees": 117.3}
{"angle": "N2-C4-C5", "value_degrees": 109.4}
{"angle": "N2-C4-C10", "value_degrees": 109.0}
{"angle": "C5-C4-C10", "value_degrees": 111.9}
{"angle": "C4-C5-C6", "value_degrees": 109.3}
{"angle": "C5-C6-C7", "value_degrees": 111.2}
{"angle": "C6-C7-C8", "value_degrees": 111.0}
{"angle": "C7-C8-S9", "value_degrees": 112.5}
{"angle": "C7-C8-C10", "value_degrees": 111.2}
{"angle": "S9-C8-C10", "value_degrees": 111.5}
{"angle": "C8-C10-C4", "value_degrees": 109.9}

COC[C@H]1C=C[C@H](N(C)C)C=C1:

{"bond": "C1-O2", "length_angstrom": 1.408}
{"bond": "O2-C3", "length_angstrom": 1.409}
{"bond": "C3-C4", "length_angstrom": 1.525}
{"bond": "C4-C5", "length_angstrom": 1.498}
{"bond": "C5=C6", "length_angstrom": 1.333}
{"bond": "C6-C7", "length_angstrom": 1.499}
{"bond": "C7-N8", "length_angstrom": 1.473}
{"bond": "N8-C9", "length_angstrom": 1.453}
{"bond": "N8-C10", "length_angstrom": 1.451}
{"bond": "C7-C11", "length_angstrom": 1.505}
{"bond": "C11=C12", "length_angstrom": 1.334}
{"bond": "C12-C4", "length_angstrom": 1.498}

{"angle": "C1-O2-C3", "value_degrees": 111.5}
{"angle": "O2-C3-C4", "value_degrees": 108.7}
{"angle": "C3-C4-C5", "value_degrees": 109.9}
{"angle": "C3-C4-C12", "value_degrees": 110.8}
{"angle": "C5-C4-C12", "value_degrees": 112.4}
{"angle": "C4-C5-C6", "value_degrees": 123.9}
{"angle": "C5-C6-C7", "value_degrees": 124.1}
{"angle": "C6-C7-N8", "value_degrees": 109.2}
{"angle": "C6-C7-C11", "value_degrees": 111.8}
{"angle": "N8-C7-C11", "value_degrees": 114.2}
{"angle": "C7-N8-C9", "value_degrees": 112.8}
{"angle": "C7-N8-C10", "value_degrees": 112.4}
{"angle": "C9-N8-C10", "value_degrees": 110.5}
{"angle": "C7-C11-C12", "value_degrees": 124.1}

CN[C@@H]1NCCCC[C@@H]2C[C@@H]3CC[C@@H]3N(C(F)F)[C@H]21:

{"bond": "C1-N2", "length_angstrom": 1.450}
{"bond": "N2-C3", "length_angstrom": 1.446}
{"bond": "C3-N4", "length_angstrom": 1.464}
{"bond": "N4-C5", "length_angstrom": 1.459}
{"bond": "C5-C6", "length_angstrom": 1.520}
{"bond": "C6-C7", "length_angstrom": 1.523}
{"bond": "C7-C8", "length_angstrom": 1.532}
{"bond": "C8-C9", "length_angstrom": 1.542}
{"bond": "C9-C10", "length_angstrom": 1.537}
{"bond": "C10-C11", "length_angstrom": 1.520}
{"bond": "C11-C12", "length_angstrom": 1.548}
{"bond": "C12-C13", "length_angstrom": 1.551}
{"bond": "C13-C14", "length_angstrom": 1.541}
{"bond": "C14-N15", "length_angstrom": 1.448}
{"bond": "N15-C16", "length_angstrom": 1.396}
{"bond": "C16-F17", "length_angstrom": 1.358}
{"bond": "C16-F18", "length_angstrom": 1.392}
{"bond": "N15-C19", "length_angstrom": 1.475}
{"bond": "C19-C3", "length_angstrom": 1.543}
{"bond": "C19-C9", "length_angstrom": 1.554}
{"bond": "C14-C11", "length_angstrom": 1.539}

{"angle": "C1-N2-C3", "value_degrees": 115.1}
{"angle": "N2-C3-N4", "value_degrees": 114.2}
{"angle": "N2-C3-C19", "value_degrees": 109.4}
{"angle": "N4-C3-C19", "value_degrees": 109.6}
{"angle": "C3-N4-C5", "value_degrees": 114.6}
{"angle": "N4-C5-C6", "value_degrees": 111.4}
{"angle": "C5-C6-C7", "value_degrees": 114.8}
{"angle": "C6-C7-C8", "value_degrees": 117.3}
{"angle": "C7-C8-C9", "value_degrees": 117.1}
{"angle": "C8-C9-C10", "value_degrees": 106.2}
{"angle": "C8-C9-C19", "value_degrees": 115.5}
{"angle": "C10-C9-C19", "value_degrees": 107.6}
{"angle": "C9-C10-C11", "value_degrees": 115.6}
{"angle": "C10-C11-C12", "value_degrees": 112.2}

CN[C@@H]1NCCCC[C@@H]2C[C@@H]3CC[C@H]3N(C(F)F)[C@H]21:

{"bond": "C1-N2", "length_angstrom": 1.450}
{"bond": "N2-C3", "length_angstrom": 1.448}
{"bond": "C3-N4", "length_angstrom": 1.467}
{"bond": "N4-C5", "length_angstrom": 1.459}
{"bond": "C5-C6", "length_angstrom": 1.521}
{"bond": "C6-C7", "length_angstrom": 1.528}
{"bond": "C7-C8", "length_angstrom": 1.545}
{"bond": "C8-C9", "length_angstrom": 1.535}
{"bond": "C9-C10", "length_angstrom": 1.552}
{"bond": "C10-C11", "length_angstrom": 1.505}
{"bond": "C11-C12", "length_angstrom": 1.548}
{"bond": "C12-C13", "length_angstrom": 1.564}
{"bond": "C13-C14", "length_angstrom": 1.537}
{"bond": "C14-N15", "length_angstrom": 1.451}
{"bond": "N15-C16", "length_angstrom": 1.397}
{"bond": "C16-F17", "length_angstrom": 1.358}
{"bond": "C16-F18", "length_angstrom": 1.391}
{"bond": "N15-C19", "length_angstrom": 1.485}
{"bond": "C19-C3", "length_angstrom": 1.541}
{"bond": "C19-C9", "length_angstrom": 1.563}
{"bond": "C14-C11", "length_angstrom": 1.517}

{"angle": "C1-N2-C3", "value_degrees": 115.0}
{"angle": "N2-C3-N4", "value_degrees": 114.2}
{"angle": "N2-C3-C19", "value_degrees": 110.4}
{"angle": "N4-C3-C19", "value_degrees": 108.3}
{"angle": "C3-N4-C5", "value_degrees": 116.4}
{"angle": "N4-C5-C6", "value_degrees": 111.4}
{"angle": "C5-C6-C7", "value_degrees": 113.3}
{"angle": "C6-C7-C8", "value_degrees": 114.8}
{"angle": "C7-C8-C9", "value_degrees": 117.2}
{"angle": "C8-C9-C10", "value_degrees": 108.2}
{"angle": "C8-C9-C19", "value_degrees": 115.6}
{"angle": "C10-C9-C19", "value_degrees": 110.8}
{"angle": "C9-C10-C11", "value_degrees": 106.9}
{"angle": "C10-C11-C12", "value_degrees": 132.7}

COc1c(C)c(C(F)(F)F)cc(C#N)c1N(C)C:

{"bond": "C1-O2", "length_angstrom": 1.427}
{"bond": "O2-C3", "length_angstrom": 1.371}
{"bond": "C3:C4", "length_angstrom": 1.390}
{"bond": "C4-C5", "length_angstrom": 1.503}
{"bond": "C4:C6", "length_angstrom": 1.407}
{"bond": "C6-C7", "length_angstrom": 1.501}
{"bond": "C7-F8", "length_angstrom": 1.341}
{"bond": "C7-F9", "length_angstrom": 1.342}
{"bond": "C7-F10", "length_angstrom": 1.335}
{"bond": "C6:C11", "length_angstrom": 1.378}
{"bond": "C11:C12", "length_angstrom": 1.400}
{"bond": "C12-C13", "length_angstrom": 1.433}
{"bond": "C13#N14", "length_angstrom": 1.159}
{"bond": "C12:C15", "length_angstrom": 1.405}
{"bond": "C15-N16", "length_angstrom": 1.391}
{"bond": "N16-C17", "length_angstrom": 1.452}
{"bond": "N16-C18", "length_angstrom": 1.457}
{"bond": "C15:C3", "length_angstrom": 1.417}

{"angle": "C1-O2-C3", "value_degrees": 112.6}
{"angle": "O2-C3-C4", "value_degrees": 118.6}
{"angle": "O2-C3-C15", "value_degrees": 118.3}
{"angle": "C4-C3-C15", "value_degrees": 123.1}
{"angle": "C3-C4-C5", "value_degrees": 119.4}
{"angle": "C3-C4-C6", "value_degrees": 117.9}
{"angle": "C5-C4-C6", "value_degrees": 122.6}
{"angle": "C4-C6-C7", "value_degrees": 120.5}
{"angle": "C4-C6-C11", "value_degrees": 120.6}
{"angle": "C7-C6-C11", "value_degrees": 118.9}
{"angle": "C6-C7-F8", "value_degrees": 111.9}
{"angle": "C6-C7-F9", "value_degrees": 112.1}
{"angle": "C6-C7-F10", "value_degrees": 112.1}
{"angle": "F8-C7-F9", "value_degrees": 106.6}